**Reaction enthalpies from bond strengths (calculated, isolated molecules, 298.15 K, bond dissociation enthalpies in kcal/mol, ±0.5 kcal/mol)**

CC#Cc1cccc(C=O)c1 + O → O=Cc1cccc(O)c1 + C#CC: ΔH 12.6 kcal/mol
  broken: C-C in CC#Cc1cccc(C=O)c1 139.5, O-H in O 118.6
  formed: C-O in O=Cc1cccc(O)c1 112.1, C-H in C#CC 133.4